# Calculated reaction energies (gas phase, 298.15 K, ±3 kJ/mol)

reaction: type; reaction enthalpy (kJ/mol); Gibbs energy of reaction (kJ/mol); log10 K
- FC(F)(F)C1CC1 + [H][H] → CC(C)C(F)(F)F: opening of the three-membered ring with hydrogen; -162.0; -128.9; 22.6
- FC(F)(F)C1CC1 + ClCl → FC(F)(F)C1CC1Cl + Cl: chlorination of a saturated carbon; -109.8; -108.4; 19.0
- FC(F)(F)C1CC1 + [H][H] → CCCC(F)(F)F: opening of the three-membered ring with hydrogen; -155.7; -124.1; 21.7
- FC(F)(F)C1CC1 + C → CC1CC1 + FC(F)F: exchange of groups with methane; 40.3; 33.4; -5.8
- Cc1ccc(CO)nn1 + ClCl → Cc1nnc(CO)cc1Cl + Cl: chlorination of the aromatic ring; -120.8; -116.3; 20.4
- Cc1ccc(CO)nn1 + C → CO + Cc1ccc(C)nn1: exchange of groups with methane; 25.9; 16.4; -2.9
- Cc1ccc(CO)nn1 + O[N+](=O)[O-] → Cc1nnc(CO)cc1[N+](=O)[O-] + O: nitration of the aromatic ring with nitric acid; -100.2; -92.0; 16.1
- Cc1ccc(CO)nn1 → Cc1ccc(C=O)nn1 + [H][H]: loss of hydrogen from the alcohol; 73.6; 37.7; -6.6
- Nc1nccc(F)n1 + O[N+](=O)[O-] → Nc1ncc([N+](=O)[O-])c(F)n1 + O: nitration of the aromatic ring with nitric acid; -93.8; -90.2; 15.8
- Nc1nccc(F)n1 + ClCl → Nc1ncc(Cl)c(F)n1 + Cl: chlorination of the aromatic ring; -103.1; -101.5; 17.8
- Nc1nccc(F)n1 + ClCl → Nc1nc(F)cc(Cl)n1 + Cl: chlorination of the aromatic ring; -127.2; -125.6; 22.0
- Nc1nccc(F)n1 + O[N+](=O)[O-] → Nc1nc(F)cc([N+](=O)[O-])n1 + O: nitration of the aromatic ring with nitric acid; -110.2; -105.9; 18.6